Enthalpies of isomers, calculated (isolated molecules, 298.15 K, ±0.3 kcal/mol)

C3H6N2O4:

{"isomer": "CNC(=O)OC[N+](=O)[O-]", "relative_enthalpy_kcal_per_mol": 21.4}
{"isomer": "COC(=O)NC[N+](=O)[O-]", "relative_enthalpy_kcal_per_mol": 20.0}
{"isomer": "O=C(O)CNC[N+](=O)[O-]", "relative_enthalpy_kcal_per_mol": 22.5}
{"isomer": "O=C(O)CCN[N+](=O)[O-]", "relative_enthalpy_kcal_per_mol": 28.4}
{"isomer": "CC(=O)ON(N)C(=O)O", "relative_enthalpy_kcal_per_mol": 0.0}
{"isomer": "NCC(=O)OC[N+](=O)[O-]", "relative_enthalpy_kcal_per_mol": 30.5}

C7H9F3OS:

{"isomer": "C[S@](=O)/C=C/[C@H]1C[C@H]1C(F)(F)F", "relative_enthalpy_kcal_per_mol": 2.6}
{"isomer": "C[S@](=O)/C=C/[C@@H]1C[C@H]1C(F)(F)F", "relative_enthalpy_kcal_per_mol": 0.0}
{"isomer": "C[S@](=O)/C=C/[C@H]1C[C@@H]1C(F)(F)F", "relative_enthalpy_kcal_per_mol": 0.1}
{"isomer": "C[S@](=O)/C=C/[C@@H]1C[C@@H]1C(F)(F)F", "relative_enthalpy_kcal_per_mol": 3.8}